Computed heats of reaction (isolated molecules, 298.15 K, from a machine-learned potential, ±3 kJ/mol):

reaction: type; heat of reaction (kJ/mol); ΔG (kJ/mol)
CC(=O)ON1CCCC1 + C ⇌ CC + O=CON1CCCC1: exchange of groups with methane; 36; 34